Geometry (computed, isolated molecules, Å, at the energy minimum)

OC[C@H]1CN(F)CCO1, C5H10FNO2:

Rotational constants (GHz): 2.719, 1.173, 0.937

19
OC[C@H]1CN(F)CCO1
H 1.725 2.103 0.078
F 1.855 -2.314 -0.135
N 1.229 -1.176 0.475
O -2.237 0.345 -1.489
H -2.810 -0.638 0.178
O -0.100 1.240 0.035
H -0.842 0.056 1.553
H 2.977 -0.070 0.319
H -0.641 -2.059 0.318
H 1.288 1.227 1.561
H -0.127 -1.184 -1.149
C -0.126 -1.176 -0.056
C 1.954 -0.032 -0.051
H -2.672 1.115 0.385
H 1.957 -0.039 -1.146
H -1.649 1.071 -1.716
C -2.217 0.238 -0.082
C -0.811 0.084 0.457
C 1.248 1.207 0.467

Clc1cc(C#Cc2cccc3cccnc23)[nH]n1, C14H8ClN3:

Rotational constants (GHz): 1.102, 0.138, 0.122

26
Clc1cc(C#Cc2cccc3cccnc23)[nH]n1
H -1.061 -4.817 -0.421
H 1.319 -4.529 0.277
C -2.456 -1.745 -0.736
N -1.460 -0.946 -0.432
C 0.520 1.948 0.188
N -0.938 3.839 -0.197
H -3.235 -3.744 -1.014
C -2.369 -3.156 -0.750
H -1.752 3.310 -0.454
C 1.188 -3.455 0.262
C 0.231 5.531 0.200
H 2.872 -0.567 0.802
N -0.990 5.178 -0.175
C 0.653 0.746 0.200
C 0.276 3.338 0.150
H 2.106 4.435 0.728
C 2.048 -1.221 0.555
C 2.227 -2.618 0.577
C 1.078 4.434 0.420
C -0.269 -1.520 -0.110
H 3.192 -3.024 0.844
Cl 0.640 7.180 0.370
H -3.394 -1.266 -0.988
C 0.829 -0.666 0.220
C -0.075 -2.923 -0.088
C -1.177 -3.742 -0.425

C/C(=C\c1ccc(F)cc1)CF, C10H10F2:

Rotational constants (GHz): 3.009, 0.373, 0.346

22
C/C(=C\c1ccc(F)cc1)CF
C -1.525 -0.020 2.750
C -0.881 1.175 3.015
C -1.160 -0.729 1.614
C 0.494 -0.605 -1.668
C 0.488 0.825 -2.118
H 0.843 -2.620 -2.322
C 0.114 1.672 2.194
H 1.503 1.224 -2.172
H 0.061 0.888 -3.118
H -2.289 -0.379 3.424
H -0.093 1.456 -1.452
H 0.607 2.598 2.451
H 1.903 -1.404 -3.074
F 0.048 -1.522 -3.811
H -1.651 -1.667 1.393
C 0.463 0.951 1.059
C 0.895 -1.603 -2.707
C 0.173 -1.049 -0.444
F -1.223 1.867 4.114
H 0.144 -2.124 -0.296
H 1.261 1.316 0.429
C -0.177 -0.250 0.741

Cc1c(N)c(/C=N/O)cc2cscc12, C10H10N2OS:

Rotational constants (GHz): 1.315, 0.356, 0.281

24
Cc1c(N)c(/C=N/O)cc2cscc12
C 0.445 2.134 -2.555
H -1.639 2.148 -0.662
H 2.515 -1.683 0.979
H 0.407 -2.299 1.618
C -0.884 1.381 -0.550
H 3.006 -0.272 -2.460
C 1.179 0.278 -1.315
H 1.697 -2.720 -0.188
N -2.475 -0.186 2.271
H -2.818 1.461 1.119
H -0.961 -1.464 2.177
H -3.792 -0.431 3.569
S 1.847 1.650 -3.366
C 1.078 -0.654 -0.238
N -0.065 -1.418 1.720
C 0.017 -0.560 0.636
C -0.989 0.472 0.473
H -0.129 2.979 -2.896
H 2.943 -1.606 -0.726
C 2.113 -1.720 -0.035
O -3.672 0.221 2.875
C 2.147 0.357 -2.304
C -2.163 0.617 1.325
C 0.193 1.313 -1.468

Cc1c(N)c(/C=N\O)cc2cscc12, C10H10N2OS:

Rotational constants (GHz): 1.264, 0.398, 0.319

24
Cc1c(N)c(/C=N\O)cc2cscc12
H -2.869 0.903 -2.850
C 0.673 0.102 0.580
C 2.014 1.634 -0.982
C -2.885 -0.964 0.136
H -1.581 -1.810 2.257
H 0.148 -2.105 2.223
O 3.323 -0.167 -0.906
S -3.880 -0.530 -1.171
C 0.786 0.889 -0.627
H 1.671 -0.584 2.197
H 1.916 2.691 -1.199
C -2.678 0.396 -1.920
H -0.193 1.654 -2.351
H 2.644 0.031 1.006
C -0.613 -1.323 2.173
C -1.508 0.380 -1.180
C -0.282 1.038 -1.465
H 4.243 -0.333 -1.125
H -0.489 -0.683 3.050
C -0.504 -0.535 0.901
C -1.619 -0.410 0.016
H -3.276 -1.595 0.915
N 1.750 0.105 1.468
N 3.210 1.215 -1.146

N#CN1CN[C@H]2O[C@H](CCC[C@H]3OC[C@H]4CCS[C@@H]43)C[C@@H]2C1, C16H25N3O2S:

Rotational constants (GHz): 0.482, 0.118, 0.102

47
N#CN1CN[C@H]2O[C@H](CCC[C@H]3OC[C@H]4CCS[C@@H]43)C[C@@H]2C1
C -0.906 2.749 -1.253
H 1.347 -2.636 1.843
H 0.846 -4.868 -1.421
O -1.063 4.113 -1.706
S 0.382 1.735 1.186
H -1.189 5.570 -0.229
C -0.537 2.938 0.205
C 0.705 -2.954 -0.807
C 0.825 4.422 1.521
H 2.385 2.926 1.816
C 1.332 3.067 2.050
H -1.439 3.235 0.750
C -1.210 -1.745 -1.159
H -1.170 -0.276 -2.707
H -0.790 -4.061 0.198
C -1.013 -1.927 0.365
C 2.316 -4.467 -0.082
H -3.008 2.569 -1.068
H -2.086 0.585 0.083
H -3.169 0.126 -1.212
H 1.277 3.795 -0.464
H -0.460 -1.080 0.776
N 1.477 -4.107 -1.195
H -1.960 -2.006 0.895
H -2.372 2.012 -2.607
C -2.194 2.005 -1.530
N 1.547 -4.651 1.180
C -0.426 5.027 -0.794
N 2.800 -5.815 3.005
H -0.032 4.761 2.105
O -0.188 -2.539 -1.806
C 0.719 -3.500 1.592
H 1.195 2.962 3.123
H 2.830 -5.402 -0.282
H 3.057 -3.674 0.057
C -0.169 -3.186 0.410
H 1.611 5.173 1.597
H -0.113 0.065 -1.343
H 0.161 5.737 -1.373
H 1.431 -2.155 -0.580
H -0.067 2.291 -1.786
C 0.399 4.127 0.100
H 0.160 -3.788 2.479
H -2.169 -2.163 -1.473
C 2.226 -5.257 2.162
C -2.193 0.572 -1.006
C -1.105 -0.304 -1.617